Heats of reaction (calculated, gas phase, 298.15 K, ±0.02 eV)

reaction	type	heat of reaction (eV)
COC1CC1C(N)=O + C (methane) = COC1CC1C + NC=O (formamide)	exchange of groups with methane	0.488
COC1CC1C=NO + C (methane) = C=NO + COC1CC1C	exchange of groups with methane	0.342
COC1CC1S(C)(=O)=O + ClCl (chlorine) = CS(=O)(=O)C1CC1OCCl + Cl (hydrogen chloride)	chlorination of a saturated carbon	-1.329